Bonds broken and formed (calculated, gas phase, 298.15 K, bond dissociation enthalpies in kJ/mol, ±3 kJ/mol)

O=C(C=CO)COc1ccccc1 + BrBr → BrCOc1ccccc1 + O=C(Br)C=CO; broken C-C in O=C(C=CO)COc1ccccc1 354.1, Br-Br in BrBr 192.5; formed C-Br in BrCOc1ccccc1 286.0, C-Br in O=C(Br)C=CO 296.0; ΔH 546.6 - 582.0 = -35.4 kJ/mol

C#CCC(=O)NCCc1ccccc1 + BrBr → O=C(CBr)NCCc1ccccc1 + C#CBr; broken C-C in C#CCC(=O)NCCc1ccccc1 511.5, Br-Br in BrBr 192.5; formed C-Br in O=C(CBr)NCCc1ccccc1 278.4, C-Br in C#CBr 398.6; ΔH 704.0 - 677.0 = 27.0 kJ/mol